Heats of reaction (computed, isolated molecules, 298.15 K, from a machine-learned potential, ±3 kJ/mol)

reaction: ΔH (kJ/mol) | Gibbs energy of reaction (kJ/mol)
- C=C(C=COC(C)=O)OC(C)=O + C=CC=C → CC(=O)OC=CC1(OC(C)=O)CC=CCC1: -160.4 | -96.4
- C=C(C=COC(C)=O)OC(C)=O + Br → CC(=O)OC=CC(C)(Br)OC(C)=O: -58.6 | -10.8
- COC(=O)N1CC(OC)CC1=O + ClCl → COC(=O)N1C(=O)CC(OC)C1Cl + Cl: -126.4 | -123.7
- COC(=O)N1CC(OC)CC1=O + ClCl → COC1CC(=O)N(C(=O)OCCl)C1 + Cl: -117.6 | -113.5
- CCC=COCC1CO1 + ClCl → CCC=COC(Cl)C1CO1 + Cl: -130.4 | -126.2
- CCC=COCC1CO1 + O → CCC=COCC(O)CO: -100.4 | -53.7
- CC(=O)C(O)S(C)(=O)=O + ClCl → CC(=O)C(O)S(=O)(=O)CCl + Cl: -94.7 | -92.0
- CC(=O)C(O)S(C)(=O)=O + NO → CC(=NO)C(O)S(C)(=O)=O + O: -42.9 | -36.4
- C=CC(CC(C=C)c1ccc(C)cc1)SC + ClCl → C=CC(CC(C=C)c1ccc(C)c(Cl)c1)SC + Cl: -119.0 | -113.2
- C=CC(CC(C=C)c1ccc(C)cc1)SC + O[N+](=O)[O-] → C=CC(CC(C=C)c1ccc(C)cc1[N+](=O)[O-])SC + O: -113.8 | -105.6
- COC(=O)c1cc(Cl)n[nH]1 + O → CO + O=C(O)c1cc(Cl)n[nH]1: 22.6 | 18.0
- COC(=O)c1cc(Cl)n[nH]1 + O[N+](=O)[O-] → COC(=O)c1[nH]nc(Cl)c1[N+](=O)[O-] + O: -77.5 | -72.0
- O=S(=O)(CF)NCc1ccccc1 + O[N+](=O)[O-] → O=[N+]([O-])c1cccc(CNS(=O)(=O)CF)c1 + O: -122.9 | -117.2
- O=S(=O)(CF)NCc1ccccc1 + ClCl → O=S(=O)(CF)NCc1ccc(Cl)cc1 + Cl: -120.8 | -118.0
- C#CC1CCCC1=O + O → C#CC1CCCC1(O)O: -26.0 | 22.0
- C#CC1CCCC1=O + NO → C#CC1CCCC1=NO + O: -44.1 | -37.3